Bond dissociation enthalpy by substituent (calculated, isolated molecules, 298.15 K, ±3 kJ/mol)

substituent: molecule; product; bond dissociation enthalpy (kJ/mol)
- H: CS(=O)(=O)CNC(=O)c1ccccc1; CS(=O)(=O)CNC(=O)c1[c]cccc1 + [H]; 464
- isopropyl: CC(C)c1cccc(C(=O)NCS(C)(=O)=O)c1; CC(C)c1cc[c]c(C(=O)NCS(C)(=O)=O)c1 + [H]; 465
- tert-butyl: CC(C)(C)c1cccc(C(=O)NCS(C)(=O)=O)c1; CC(C)(C)c1cc[c]c(C(=O)NCS(C)(=O)=O)c1 + [H]; 466
- ethyl: CCc1cccc(C(=O)NCS(C)(=O)=O)c1; CCc1cc[c]c(C(=O)NCS(C)(=O)=O)c1 + [H]; 466
- hydroxymethyl: CS(=O)(=O)CNC(=O)c1cccc(CO)c1; CS(=O)(=O)CNC(=O)c1[c]ccc(CO)c1 + [H]; 466
- vinyl: C=Cc1cccc(C(=O)NCS(C)(=O)=O)c1; C=Cc1cc[c]c(C(=O)NCS(C)(=O)=O)c1 + [H]; 466
- cyclopropyl: CS(=O)(=O)CNC(=O)c1cccc(C2CC2)c1; CS(=O)(=O)CNC(=O)c1[c]ccc(C2CC2)c1 + [H]; 466
- aminomethyl: CS(=O)(=O)CNC(=O)c1cccc(CN)c1; CS(=O)(=O)CNC(=O)c1[c]ccc(CN)c1 + [H]; 466
- methoxycarbonyl: COC(=O)c1cccc(C(=O)NCS(C)(=O)=O)c1; COC(=O)c1cc[c]c(C(=O)NCS(C)(=O)=O)c1 + [H]; 467
- cyano: CS(=O)(=O)CNC(=O)c1cccc(C#N)c1; CS(=O)(=O)CNC(=O)c1[c]ccc(C#N)c1 + [H]; 467
- carboxy: CS(=O)(=O)CNC(=O)c1cccc(C(=O)O)c1; CS(=O)(=O)CNC(=O)c1[c]ccc(C(=O)O)c1 + [H]; 468
- bromo: CS(=O)(=O)CNC(=O)c1cccc(Br)c1; CS(=O)(=O)CNC(=O)c1[c]ccc(Br)c1 + [H]; 468
- mercapto: CS(=O)(=O)CNC(=O)c1cccc(S)c1; CS(=O)(=O)CNC(=O)c1[c]ccc(S)c1 + [H]; 468
- methylthio: CSc1cccc(C(=O)NCS(C)(=O)=O)c1; CSc1cc[c]c(C(=O)NCS(C)(=O)=O)c1 + [H]; 468
- chloro: CS(=O)(=O)CNC(=O)c1cccc(Cl)c1; CS(=O)(=O)CNC(=O)c1[c]ccc(Cl)c1 + [H]; 468
- acetoxy: CC(=O)Oc1cccc(C(=O)NCS(C)(=O)=O)c1; CC(=O)Oc1cc[c]c(C(=O)NCS(C)(=O)=O)c1 + [H]; 469
- acetamido: CC(=O)Nc1cccc(C(=O)NCS(C)(=O)=O)c1; CC(=O)Nc1cc[c]c(C(=O)NCS(C)(=O)=O)c1 + [H]; 469
- methylsulfonyl: CS(=O)(=O)CNC(=O)c1cccc(S(C)(=O)=O)c1; CS(=O)(=O)CNC(=O)c1[c]ccc(S(C)(=O)=O)c1 + [H]; 469
- amino: CS(=O)(=O)CNC(=O)c1cccc(N)c1; CS(=O)(=O)CNC(=O)c1[c]ccc(N)c1 + [H]; 469
- dimethylamino: CN(C)c1cccc(C(=O)NCS(C)(=O)=O)c1; CN(C)c1cc[c]c(C(=O)NCS(C)(=O)=O)c1 + [H]; 469